# Calculated bond lengths and angles (isolated molecules, atoms numbered as in the SMILES, hydrogens last)

## O[C@]12CC[C@H](S)[C@@H]1CCN2

bond: length (Å)
O1-C2: 1.434
C2-C3: 1.518
C3-C4: 1.553
C4-C5: 1.568
C5-S6: 1.825
C5-C7: 1.526
C7-C8: 1.518
C8-C9: 1.557
C9-N10: 1.493
C7-C2: 1.518
N10-C2: 1.432

angle: value (degrees)
O1-C2-C3: 110.0
O1-C2-C7: 112.6
O1-C2-N10: 108.5
C3-C2-C7: 102.1
C3-C2-N10: 121.8
C7-C2-N10: 101.4
C2-C3-C4: 102.3
C3-C4-C5: 107.2
C4-C5-S6: 108.0
C4-C5-C7: 102.5
S6-C5-C7: 116.0
C5-C7-C8: 130.2
C5-C7-C2: 104.8
C8-C7-C2: 102.0

## C=CO[C@H](/C=C\C(F)F)B(O)O

bond: length (Å)
C1=C2: 1.332
C2-O3: 1.359
O3-C4: 1.430
C4-C5: 1.501
C5=C6: 1.334
C6-C7: 1.495
C7-F8: 1.367
C7-F9: 1.361
C4-B10: 1.595
B10-O11: 1.351
B10-O12: 1.357

angle: value (degrees)
C1-C2-O3: 127.9
C2-O3-C4: 117.3
O3-C4-C5: 114.1
O3-C4-B10: 107.0
C5-C4-B10: 109.5
C4-C5-C6: 127.9
C5-C6-C7: 125.8
C6-C7-F8: 110.8
C6-C7-F9: 108.8
F8-C7-F9: 106.6
C4-B10-O11: 121.6
C4-B10-O12: 117.2
O11-B10-O12: 121.2

## CC(=O)NC/N=C\CCc1ccccc1

bond: length (Å)
C1-C2: 1.507
C2=O3: 1.221
C2-N4: 1.361
N4-C5: 1.444
C5-N6: 1.457
N6=C7: 1.274
C7-C8: 1.500
C8-C9: 1.537
C9-C10: 1.503
C10:C11: 1.393
C11:C12: 1.392
C12:C13: 1.390
C13:C14: 1.392
C14:C15: 1.390
C15:C10: 1.397

angle: value (degrees)
C1-C2-O3: 121.8
C1-C2-N4: 115.9
O3-C2-N4: 122.3
C2-N4-C5: 120.6
N4-C5-N6: 109.8
C5-N6-C7: 120.0
N6-C7-C8: 131.0
C7-C8-C9: 109.9
C8-C9-C10: 111.2
C9-C10-C11: 121.3
C9-C10-C15: 119.8
C11-C10-C15: 118.9
C10-C11-C12: 120.7
C11-C12-C13: 120.0

## O=S(=O)([C@H]1CCOc2ccccc21)C(F)(F)[C@H]1C[C@H]1C#CN1CC1

bond: length (Å)
O1=S2: 1.434
S2=O3: 1.429
S2-C4: 1.824
C4-C5: 1.525
C5-C6: 1.514
C6-O7: 1.425
O7-C8: 1.359
C8:C9: 1.397
C9:C10: 1.382
C10:C11: 1.396
C11:C12: 1.382
C12:C13: 1.399
S2-C14: 1.844
C14-F15: 1.362
C14-F16: 1.348
C14-C17: 1.487
C17-C18: 1.503
C18-C19: 1.505
C19-C20: 1.438
C20#C21: 1.205
C21-N22: 1.359
N22-C23: 1.480
C23-C24: 1.479
C13-C4: 1.503
C19-C17: 1.519
C24-N22: 1.476
C13:C8: 1.396

angle: value (degrees)
O1-S2-O3: 120.5
O1-S2-C4: 110.7
O1-S2-C14: 105.5
O3-S2-C4: 109.7
O3-S2-C14: 107.0
C4-S2-C14: 101.5
S2-C4-C5: 111.3
S2-C4-C13: 110.8
C5-C4-C13: 111.2
C4-C5-C6: 109.7
C5-C6-O7: 111.5
C6-O7-C8: 115.6
O7-C8-C9: 116.1
O7-C8-C13: 123.6

## C[C@H]1CN[C@H](CCF)[C@H](/C=N\O)C1

bond: length (Å)
C1-C2: 1.520
C2-C3: 1.522
C3-N4: 1.458
N4-C5: 1.457
C5-C6: 1.523
C6-C7: 1.510
C7-F8: 1.389
C5-C9: 1.532
C9-C10: 1.499
C10=N11: 1.277
N11-O12: 1.410
C9-C13: 1.536
C13-C2: 1.525

angle: value (degrees)
C1-C2-C3: 111.1
C1-C2-C13: 111.2
C3-C2-C13: 109.2
C2-C3-N4: 110.0
C3-N4-C5: 112.2
N4-C5-C6: 109.1
N4-C5-C9: 108.5
C6-C5-C9: 113.6
C5-C6-C7: 113.0
C6-C7-F8: 109.2
C5-C9-C10: 110.9
C5-C9-C13: 109.5
C10-C9-C13: 111.0
C9-C10-N11: 126.3